**Conformers of N[C@@]12SCC[C@H]1CCSC[C@H]2OC(F)(F)F, calculated (gas phase, atoms numbered as in the SMILES, hydrogens last, ±0.4 kJ/mol)**

conformer	shape	relative energy (kJ/mol)
1	H17-N1-C2-S3 -56°; C10-C11-O12-C13 -96°; C11-O12-C13-F14 180°	0.0
2	H17-N1-C2-S3 40°; C10-C11-O12-C13 -97°; C11-O12-C13-F14 57°	16.4